Dissociation curves of C=CC(=O)CF and N (ammonia), C···N (computed, gas phase, molecules kept rigid in the shapes that they have in contact, zero with the same shapes far apart, ±0.1 kcal/mol):

distance (Å): energy (kcal/mol)
- 2.97: -2.2
- 3.17: -4.1
- 3.37: -4.5
- 3.57: -4.2
- 3.77: -3.7
- 4.07: -2.9
- 4.37: -2.1
- 4.87: -1.3
- 5.37: -0.8
- 6.37: -0.3
- 7.37: -0.1
- 9.37: 0.0